Relaxed molecules, computed positions (Å). Atoms in the order of the SMILES, hydrogens last

C/C(=C\c1ccc(C#N)cc1)CC(=O)O

atom,x (Å),y (Å),z (Å)
C1,-0.825,-1.828,-0.442
C2,-0.482,-0.639,-1.289
C3,-0.108,0.560,-0.820
C4,0.098,0.933,0.588
C5,0.764,0.098,1.491
C6,0.948,0.482,2.811
C7,0.471,1.718,3.248
C8,0.656,2.115,4.614
N9,0.803,2.436,5.717
C10,-0.175,2.573,2.353
C11,-0.347,2.181,1.036
C12,-0.629,-0.833,-2.769
C13,0.336,-1.848,-3.333
O14,1.216,-2.404,-2.733
O15,0.096,-2.064,-4.642
H16,-1.717,-2.317,-0.839
H17,-1.020,-1.551,0.591
H18,-0.020,-2.562,-0.465
H19,0.039,1.362,-1.536
H20,1.161,-0.847,1.150
H21,1.467,-0.166,3.502
H22,-0.534,3.534,2.695
H23,-0.845,2.846,0.343
H24,-1.636,-1.173,-3.023
H25,-0.468,0.099,-3.313
H26,0.753,-2.706,-4.937

C/C=C\c1ccc([N+](=O)[O-])cc1

atom,x (Å),y (Å),z (Å)
C1,-0.993,-2.282,-1.910
C2,0.412,-2.467,-1.431
C3,1.102,-1.679,-0.595
C4,0.651,-0.415,0.006
C5,-0.098,0.529,-0.704
C6,-0.501,1.716,-0.110
C7,-0.144,1.954,1.207
N8,-0.572,3.204,1.843
O9,-1.232,3.985,1.171
O10,-0.245,3.390,3.006
C11,0.614,1.054,1.940
C12,1.013,-0.124,1.328
H13,-1.015,-1.921,-2.939
H14,-1.515,-3.238,-1.899
H15,-1.548,-1.581,-1.292
H16,0.915,-3.363,-1.778
H17,2.090,-2.007,-0.293
H18,-0.345,0.345,-1.739
H19,-1.075,2.452,-0.649
H20,0.879,1.283,2.959
H21,1.608,-0.836,1.882

S[C@@H](Cl)Cc1ccc(Cl)cc1

atom,x (Å),y (Å),z (Å)
S1,0.555,-1.233,-2.756
C2,1.217,0.343,-2.203
Cl3,0.153,1.719,-2.656
C4,1.568,0.412,-0.715
C5,0.423,0.156,0.224
C6,0.179,-1.129,0.708
C7,-0.881,-1.384,1.571
C8,-1.701,-0.334,1.958
Cl9,-3.017,-0.636,3.041
C10,-1.477,0.958,1.499
C11,-0.415,1.193,0.635
H12,-0.474,-1.257,-1.899
H13,2.123,0.481,-2.789
H14,2.353,-0.326,-0.544
H15,1.991,1.400,-0.526
H16,0.827,-1.942,0.409
H17,-1.067,-2.379,1.946
H18,-2.122,1.762,1.819
H19,-0.234,2.198,0.278

CC[C@@H]1C[C@H]1/C=C\c1ccncc1

atom,x (Å),y (Å),z (Å)
C1,-3.087,-0.097,-0.927
C2,-2.149,0.092,-2.112
C3,-1.080,1.116,-1.841
C4,0.206,1.079,-2.598
C5,0.189,0.682,-1.136
C6,0.825,1.585,-0.169
C7,1.393,1.266,1.004
C8,1.454,-0.067,1.620
C9,0.391,-0.971,1.599
C10,0.534,-2.208,2.215
N11,1.641,-2.605,2.848
C12,2.651,-1.730,2.884
C13,2.604,-0.470,2.303
H14,-3.583,0.840,-0.675
H15,-2.537,-0.427,-0.045
H16,-3.855,-0.837,-1.142
H17,-2.723,0.393,-2.992
H18,-1.669,-0.856,-2.365
H19,-1.442,2.099,-1.565
H20,0.688,2.013,-2.847
H21,0.341,0.288,-3.320
H22,0.271,-0.378,-0.939
H23,0.871,2.626,-0.472
H24,1.895,2.054,1.553
H25,-0.547,-0.708,1.133
H26,-0.286,-2.914,2.207
H27,3.541,-2.056,3.405
H28,3.459,0.189,2.373

N/C=C/C=C/Br

atom,x (Å),y (Å),z (Å)
N1,1.429,0.456,-2.049
C2,0.312,0.336,-1.240
C3,0.313,-0.059,0.045
C4,-0.913,-0.245,0.788
C5,-0.948,-0.637,2.065
Br6,-2.564,-0.865,3.004
H7,2.309,0.509,-1.564
H8,1.356,1.138,-2.784
H9,-0.628,0.527,-1.743
H10,1.253,-0.253,0.549
H11,-1.847,-0.052,0.271
H12,-0.072,-0.854,2.657

C=C[C@@H](COC)C[C@@H](C#CC)C=C

atom,x (Å),y (Å),z (Å)
C1,-1.094,-2.206,1.883
C2,-0.343,-2.246,0.783
C3,0.571,-1.147,0.336
C4,2.006,-1.678,0.285
O5,2.948,-0.750,-0.208
C6,3.132,0.352,0.653
C7,0.154,-0.596,-1.026
C8,-1.175,0.175,-0.982
C9,-1.069,1.328,-0.080
C10,-0.947,2.285,0.648
C11,-0.822,3.441,1.531
C12,-1.569,0.626,-2.363
C13,-2.631,0.165,-3.019
H14,-1.738,-3.030,2.157
H15,-1.086,-1.339,2.532
H16,-0.381,-3.126,0.146
H17,0.516,-0.340,1.071
H18,2.056,-2.533,-0.391
H19,2.300,-2.015,1.286
H20,3.347,0.019,1.673
H21,3.981,0.913,0.274
H22,2.256,1.007,0.675
H23,0.052,-1.419,-1.739
H24,0.937,0.062,-1.405
H25,-1.953,-0.492,-0.600
H26,0.211,3.778,1.586
H27,-1.152,3.194,2.539
H28,-1.429,4.269,1.170
H29,-0.917,1.359,-2.825
H30,-3.296,-0.562,-2.570
H31,-2.865,0.504,-4.019

C[Si](C)(C)c1ccc(CN)cc1

atom,x (Å),y (Å),z (Å)
C1,1.964,2.435,-1.163
Si2,1.221,0.791,-1.642
C3,0.241,0.971,-3.222
C4,2.574,-0.471,-1.894
C5,0.082,0.199,-0.278
C6,-0.609,-1.014,-0.408
C7,-1.459,-1.474,0.589
C8,-1.651,-0.739,1.759
C9,-2.521,-1.271,2.869
N10,-1.823,-2.115,3.842
C11,-0.975,0.471,1.898
C12,-0.123,0.930,0.897
H13,1.195,3.191,-0.999
H14,2.619,2.799,-1.957
H15,2.561,2.356,-0.253
H16,-0.215,0.024,-3.513
H17,0.879,1.300,-4.044
H18,-0.561,1.701,-3.104
H19,2.158,-1.443,-2.166
H20,3.159,-0.605,-0.983
H21,3.254,-0.166,-2.691
H22,-0.488,-1.609,-1.306
H23,-1.987,-2.412,0.457
H24,-3.337,-1.858,2.447
H25,-2.971,-0.441,3.413
H26,-1.060,-1.592,4.254
H27,-1.393,-2.897,3.362
H28,-1.120,1.062,2.795
H29,0.383,1.877,1.037

COC(=O)/N=C\C=C\c1ccco1

atom,x (Å),y (Å),z (Å)
C1,-2.299,0.205,-3.599
O2,-2.643,0.449,-2.230
C3,-1.947,1.443,-1.666
O4,-1.094,2.084,-2.224
N5,-2.417,1.686,-0.371
C6,-1.715,1.298,0.624
C7,-0.472,0.552,0.576
C8,0.154,0.190,1.712
C9,1.383,-0.549,1.769
C10,2.147,-0.970,2.819
C11,3.263,-1.658,2.258
C12,3.093,-1.605,0.913
O13,1.958,-0.936,0.595
H14,-2.938,-0.611,-3.916
H15,-1.252,-0.070,-3.685
H16,-2.485,1.093,-4.196
H17,-2.094,1.548,1.613
H18,-0.051,0.297,-0.387
H19,-0.272,0.464,2.669
H20,1.933,-0.803,3.861
H21,4.077,-2.128,2.780
H22,3.666,-1.976,0.084